Computed bond dissociation enthalpies of O=CC1C2CC12 (gas phase, 298.15 K, ±0.018 eV):

| bond | radicals formed | bond dissociation enthalpy (eV) |
| --- | --- | --- |
| C-C | formyl radical ([CH]=O) + [CH]1C2CC12 | 3.694 |
| C-H | O=[C]C1C2CC12 + hydrogen atom ([H]) | 3.892 |
| C-H | O=C[C]1C2CC12 + hydrogen atom ([H]) | 4.068 |
| C-H | O=CC1C2[CH]C21 + hydrogen atom ([H]) | 4.348 |
| C-H | O=CC1[C]2CC21 + hydrogen atom ([H]) | 4.968 |